Calculated positions (pm), relaxed molecules. Atoms in no particular order

atom,x (pm),y (pm),z (pm)
H1,155.1,78.8,-20.1
C2,-10.4,217.6,-255.0
C3,203.8,97.4,75.6
H4,-235.9,117.4,41.7
H5,164.5,-209.9,357.9
H6,-43.3,-195.4,-164.8
C7,-75.5,94.7,-255.0
C8,229.2,-32.5,150.5
H9,296.9,150.5,56.5
H10,-182.4,-283.5,-99.1
H11,-260.5,-102.3,-247.0
H12,31.1,-289.3,273.7
H13,138.7,163.3,133.2
H14,277.4,-12.0,246.4
O15,-160.3,-147.6,135.1
C16,-108.0,268.9,-41.4
C17,-224.9,-77.2,-147.0
C18,-84.9,-159.7,41.5
C19,-130.0,-188.0,-99.6
H20,297.1,-96.7,93.9
C21,-26.7,305.1,-148.1
C22,-172.9,145.7,-41.6
H23,-311.3,-74.7,-80.7
O24,47.9,-146.0,49.3
C25,102.1,-109.9,178.8
H26,-63.0,27.3,-338.8
C27,-157.8,57.5,-148.5
H28,196.0,-300.7,209.3
H29,-121.3,336.4,42.0
C30,124.7,-235.6,259.8
H31,23.5,400.8,-148.1
H32,52.3,245.2,-338.6
H33,28.7,-46.0,228.0

Bonds of each atom but hydrogen, with their lengths:
C2: C7 139.1, C21 139.1, H32 108.1
C3: H1 109.0, C8 152.1, H9 108.9, H13 109.1
C7: C2 139.1, H26 108.3, C27 139.6
C8: C3 152.1, H14 109.3, H20 109.3, C25 151.5
O15: C18 120.8
C16: C21 138.9, C22 139.2, H29 108.1
C17: H11 109.1, C19 153.4, H23 108.9, C27 150.5
C18: O15 120.8, C19 150.8, O24 133.7
C19: H6 108.7, H10 108.9, C17 153.4, C18 150.8
C21: C2 139.1, C16 138.9, H31 108.1
C22: H4 108.2, C16 139.2, C27 139.4
O24: C18 133.7, C25 145.0
C25: C8 151.5, O24 145.0, C30 151.2, H33 109.0
C27: C7 139.6, C17 150.5, C22 139.4
C30: H5 108.9, H12 108.8, C25 151.2, H28 109.0

Double bond: O15=C18
Aromatic bonds: C2:C7, C2:C21, C7:C27, C16:C21, C16:C22, C22:C27

SMILES: CC[C@H](C)OC(=O)CCc1ccccc1

Atoms in the order of the SMILES: C3, C8, C25, C30, O24, C18, O15, C19, C17, C27, C22, C16, C21, C2, C7

---

atom,x (pm),y (pm),z (pm)
H1,-116.4,-137.4,-128.5
C2,284.1,10.9,-78.4
C3,127.5,-32.0,87.9
C4,-249.0,168.8,-140.4
C5,22.2,-9.4,190.0
H6,-291.6,255.5,-187.8
H7,17.3,97.1,211.8
Br8,71.9,-91.8,361.7
C9,-164.4,5.1,25.3
H10,-109.7,-169.4,133.1
C11,-116.0,-61.8,150.1
H12,185.1,169.9,40.5
H13,-208.9,35.4,-304.9
H14,334.2,-191.8,-147.6
H15,-184.9,-45.7,233.0
C16,-156.7,-40.5,-103.4
C17,-205.7,53.1,-198.5
H18,348.0,70.4,-141.7
S19,168.4,-189.2,30.8
S20,-231.1,163.7,29.9
C21,278.5,-125.3,-83.8
C22,197.2,64.4,20.5

Bonds of each atom but hydrogen, with their lengths:
C2: H18 107.8, C21 136.4, C22 142.1
C3: C5 148.4, S19 172.2, C22 136.7
C4: H6 107.6, C17 136.5, S20 171.3
C5: C3 148.4, H7 108.8, Br8 196.8, C11 153.1
Br8: C5 196.8
C9: C11 149.6, C16 136.8, S20 172.1
C11: C5 153.1, C9 149.6, H10 109.1, H15 109.0
C16: H1 107.9, C9 136.8, C17 142.1
C17: C4 136.5, H13 107.9, C16 142.1
S19: C3 172.2, C21 171.3
S20: C4 171.3, C9 172.1
C21: C2 136.4, H14 107.7, S19 171.3
C22: C2 142.1, C3 136.7, H12 108.1

Aromatic bonds: C2:C21, C2:C22, C3:S19, C3:C22, C4:C17, C4:S20, C9:C16, C9:S20, C16:C17, S19:C21

SMILES: Br[C@H](Cc1cccs1)c1cccs1

Atoms in the order of the SMILES: Br8, C5, C11, C9, C16, C17, C4, S20, C3, C22, C2, C21, S19